Enthalpies of isomers (calculated, isolated molecules, 298.15 K)

C13H18N2O2S (±1.2 kJ/mol):

isomer: ΔH relative to the lowest isomer listed (kJ/mol)
CO[C@H]1CCCS[C@@H]1C(=O)Nc1cccc(N)c1: 0
CO[C@H]1CCCS[C@H]1C(=O)Nc1cccc(N)c1: 4

C12H24N2O (±3 kJ/mol):

CC[C@H]1CCCC[C@@H]2O[C@H](NC)C[C@]12N: 0
CCO[C@H]1CNCCC[C@@H]2CCNC[C@@H]21: 76

C11H11NO2 (±1 kJ/mol):

C=C(CO/C=C/C=O)c1ccncc1: 0
C=C(CO/C=C\C=O)c1ccncc1: 12

C7H11FO2 (±0.8 kJ/mol):

CC(C)[C@H]1C[C@@H](F)C(=O)O1: 0
CC(C)[C@H]1C[C@H](F)C(=O)O1: 0

C11H13F2N (±1 kJ/mol):

FC(F)[C@H]1CC[C@@H](c2ccncc2)C1: 0
FC(F)[C@H]1CC[C@H](c2ccncc2)C1: 3

C4H6F3NO4S (±2 kJ/mol):

O=C(O)CS(=O)(=O)NCC(F)(F)F: 0
CS(=O)(=O)N[C@H](C(=O)O)C(F)(F)F: 2
O=C(O)CNS(=O)(=O)CC(F)(F)F: 9